## Computed electron affinities of radicals (isolated molecules, 298.15 K, machine-learned potential, ±2 kJ/mol)

radical: anion, electron affinity (kJ/mol)
COC(=O)C(C)(C)[CH]C#N: COC(=O)C(C)(C)[CH-]C#N, 175
COC(=O)C(C)(C)[CH]C=O: COC(=O)C(C)(C)[CH-]C=O, 202
COC(=O)C(C)(C)C[NH]: COC(=O)C(C)(C)C[NH-], 109
COC(=O)C(C)(C)C[N]C(C)=O: COC(=O)C(C)(C)C[N-]C(C)=O, 277
[CH2]C(=O)NCC(C)(C)C(=O)OC: [CH2-]C(=O)NCC(C)(C)C(=O)OC, 151
COC(=O)C(C)(C)C[O]: COC(=O)C(C)(C)C[O-], 214